Bond dissociation enthalpy by substituent, computed (gas phase, 298.15 K, ±0.5 kcal/mol)

substituent  molecule                                product                  bond dissociation enthalpy (kcal/mol)
vinyl        vinylcyclohexane (C=CC1CCCCC1)          C=C[C]1CCCCC1 + [H]      83.7
carbamoyl    carbamoylcyclohexane (NC(=O)C1CCCCC1)   NC(=O)[C]1CCCCC1 + [H]   92.3
isopropyl    isopropylcyclohexane (CC(C)C1CCCCC1)    CC(C)[C]1CCCCC1 + [H]    96.8
fluoro       fluorocyclohexane (FC1CCCCC1)           F[C]1CCCCC1 + [H]        98.3
acetamido    acetamidocyclohexane (CC(=O)NC1CCCCC1)  CC(=O)N[C]1CCCCC1 + [H]  95.3
mercapto     mercaptocyclohexane (SC1CCCCC1)         S[C]1CCCCC1 + [H]        93.3
formyl       formylcyclohexane (O=CC1CCCCC1)         O=C[C]1CCCCC1 + [H]      86.6
ethynyl      ethynylcyclohexane (C#CC1CCCCC1)        C#C[C]1CCCCC1 + [H]      87.3